Computed conformers (isolated molecules, atoms numbered as in the SMILES, hydrogens last, from a machine-learned potential, ±0.1 kcal/mol):

Brc1cc2nonc2nc1Oc1ccc2ccccc2c1

| conformer | shape | relative energy (kcal/mol) |
| --- | --- | --- |
| 1 | N9-C10-O11-C12 -2°; C10-O11-C12-C13 -73° | 0.00 |
| 2 | N9-C10-O11-C12 0°; C10-O11-C12-C13 75° | 0.02 |
| 3 | N9-C10-O11-C12 0°; C10-O11-C12-C13 180° | 1.30 |

Brc1cc[nH]c1N[C@H]1CC[C@H]2[C@@H]1CCC[C@@H]1CCCC[C@H]12

| conformer | shape | relative energy (kcal/mol) |
| --- | --- | --- |
| 1 | N5-C6-N7-C8 -62°; C6-N7-C8-C9 -164°; C15 on C16 equatorial; C11 on C21 equatorial | 0.00 |
| 2 | N5-C6-N7-C8 104°; C6-N7-C8-C9 174°; C15 on C16 equatorial; C11 on C21 equatorial | 0.05 |
| 3 | N5-C6-N7-C8 -69°; C6-N7-C8-C9 -173°; C15 on C16 equatorial; C11 on C21 equatorial | 0.35 |
| 4 | N5-C6-N7-C8 -72°; C6-N7-C8-C9 177°; C15 on C16 equatorial; C11 on C21 equatorial | 1.81 |
| 5 | N5-C6-N7-C8 -31°; C6-N7-C8-C9 88°; C15 on C16 equatorial; C11 on C21 equatorial | 2.18 |

Brc1cc[nH]c1N[C@H]1CC[C@H]2[C@@H]3CCCC[C@H]3CCC[C@H]21

| conformer | shape | relative energy (kcal/mol) |
| --- | --- | --- |
| 1 | N5-C6-N7-C8 -104°; C6-N7-C8-C9 72°; C11 on C12 equatorial; C18 on C17 equatorial | 0.00 |
| 2 | N5-C6-N7-C8 -56°; C6-N7-C8-C9 -174°; C11 on C12 equatorial; C18 on C17 equatorial | 0.09 |
| 3 | N5-C6-N7-C8 -55°; C6-N7-C8-C9 166°; C11 on C12 equatorial; C18 on C17 equatorial | 0.56 |
| 4 | N5-C6-N7-C8 -55°; C6-N7-C8-C9 -171° | 2.49 |
| 5 | N5-C6-N7-C8 -101°; C6-N7-C8-C9 66° | 3.07 |

Brc1cc[nH]c1N[C@H]1CC[C@H]2[C@@H]3CCCC[C@@H]3CCC[C@H]21

| conformer | shape | relative energy (kcal/mol) |
| --- | --- | --- |
| 1 | N5-C6-N7-C8 95°; C6-N7-C8-C9 171°; C11 on C12 equatorial; C18 on C17 axial | 0.00 |
| 2 | N5-C6-N7-C8 -52°; C6-N7-C8-C9 -174°; C11 on C12 equatorial; C18 on C17 axial | 0.86 |
| 3 | N5-C6-N7-C8 137°; C6-N7-C8-C9 -168°; C11 on C12 equatorial; C18 on C17 axial | 2.75 |
| 4 | N5-C6-N7-C8 -49°; C6-N7-C8-C9 166°; C11 on C12 equatorial; C18 on C17 axial | 2.89 |

Brc1cccc(CSc2cncnc2)c1

| conformer | shape | relative energy (kcal/mol) |
| --- | --- | --- |
| 1 | C5-C6-C7-S8 -75°; C6-C7-S8-C9 -57°; C7-S8-C9-C10 -89° | 0.00 |
| 2 | C5-C6-C7-S8 -104°; C6-C7-S8-C9 59°; C7-S8-C9-C10 -90° | 0.06 |
| 3 | C5-C6-C7-S8 -89°; C6-C7-S8-C9 -179°; C7-S8-C9-C10 -102° | 2.11 |
| 4 | C5-C6-C7-S8 77°; C6-C7-S8-C9 -179°; C7-S8-C9-C10 -96° | 2.15 |

Brc1ccccc1O[C@]12CCC[C@H]1SCC2

| conformer | shape | relative energy (kcal/mol) |
| --- | --- | --- |
| 1 | C6-C7-O8-C9 0°; C7-O8-C9-C10 171° | 0.00 |
| 2 | C6-C7-O8-C9 4°; C7-O8-C9-C10 -64° | 0.49 |
| 3 | C6-C7-O8-C9 -76°; C7-O8-C9-C10 -162° | 1.14 |
| 4 | C6-C7-O8-C9 85°; C7-O8-C9-C10 34° | 1.43 |
| 5 | C6-C7-O8-C9 -30°; C7-O8-C9-C10 -54° | 1.46 |